A distorted molecule: computed positions (Å), displacements from the relaxed shape (Å), forces (eV/Å, ±0.009) and work on the way back, half of force times distance (eV); atoms in the order of the SMILES, hydrogens last

## CC(C)/C(CC(F)(F)F)=N\O

21
positions, displacements, forces, work
C 0.203 -1.449 -1.227 0.024 0.035 -0.046 -1.939 -1.830 1.615 0.092
C -0.818 -0.506 -0.571 -0.001 -0.018 0.007 -0.733 0.548 -1.702 0.011
C -1.552 -1.078 0.626 -0.017 0.000 -0.005 1.037 -0.282 1.265 0.012
C -0.131 0.792 -0.316 0.010 -0.036 -0.033 -0.195 -0.603 3.473 0.047
C 0.332 1.216 1.102 -0.010 -0.013 0.017 0.412 1.120 -1.752 0.024
C 1.608 0.564 1.513 -0.027 -0.012 0.002 2.252 0.582 0.114 0.034
F 2.041 1.134 2.667 -0.024 0.027 0.004 -0.154 -0.309 -0.482 0.003
F 2.638 0.750 0.596 0.034 0.013 -0.014 -1.500 -0.307 1.041 0.035
F 1.541 -0.752 1.750 0.036 -0.008 0.032 -0.191 0.325 -0.286 0.009
N 0.073 1.702 -1.139 0.005 -0.033 0.027 0.307 1.429 -1.704 0.046
O -0.384 1.338 -2.407 -0.004 -0.007 0.027 -0.039 -0.029 -0.358 0.005
H -0.329 -2.404 -1.465 0.017 -0.013 0.016 0.500 0.723 -0.111 0.001
H 0.667 -1.052 -2.069 0.004 0.008 -0.011 0.554 0.741 -1.440 -0.012
H 0.945 -1.710 -0.499 0.001 0.049 -0.041 0.573 -0.132 0.365 0.010
H -1.580 -0.240 -1.352 -0.020 0.027 -0.008 0.563 -0.384 0.573 0.013
H -0.773 -1.365 1.416 0.065 0.007 0.003 -1.296 0.271 -0.883 0.042
H -2.101 -1.983 0.339 -0.018 -0.015 0.015 0.153 0.244 0.091 0.003
H -2.267 -0.350 1.066 -0.012 0.026 0.014 0.481 -0.480 -0.289 0.011
H -0.380 0.980 1.858 0.016 -0.025 0.005 -0.659 -0.111 0.492 0.003
H 0.510 2.345 1.071 -0.020 0.044 -0.009 -0.155 -1.681 0.131 0.036
H -0.167 2.109 -2.927 0.017 -0.014 0.034 0.026 0.165 -0.150 0.003

Sum of the work: 0.429 eV. Energy above the relaxed shape: 0.433 eV